Calculated tautomers (isolated molecules, 298.15 K, from a machine-learned potential, ±0.6 kcal/mol)

tautomer A,tautomer B,ΔH (A to B) (kcal/mol),ΔG (A to B) (kcal/mol)
CC(=O)C=Cn1ncc(OC(F)(F)F)c1C,C=C(O)C=Cn1ncc(OC(F)(F)F)c1C,11.8,12.3
CC(=O)CC(=O)NCOc1nnsn1,C=C(O)C=C(O)NCOc1nnsn1,28.5,29.0
CC(=O)CC(=O)NCOc1nnsn1,CC(O)=CC(=O)NCOc1nnsn1,-0.2,0.6
CC(=O)CC(=O)NCOc1nnsn1,CC(=O)C=C(O)NCOc1nnsn1,3.4,3.8
CC(=O)CC(=O)NCOc1nnsn1,C=C(O)CC(O)=NCOc1nnsn1,26.6,26.9